# Computed electron affinities of radicals (gas phase, 298.15 K, from a machine-learned potential, ±2 kJ/mol)

radical,anion,electron affinity (kJ/mol)
[CH2]C(=O)Nc1ccc(C(C)=O)nc1,[CH2-]C(=O)Nc1ccc(C(C)=O)nc1,232.4
CC(=O)[N]c1ccc(C(C)=O)nc1,CC(=O)[N-]c1ccc(C(C)=O)nc1,314.6
[CH2]C(=O)c1ccc(NC(C)=O)cn1,[CH2-]C(=O)c1ccc(NC(C)=O)cn1,207.2
[CH2]C(=O)Nc1ccc(C(C)C)nc1,[CH2-]C(=O)Nc1ccc(C(C)C)nc1,199.5
CC(=O)[N]c1ccc(C(C)C)nc1,CC(=O)[N-]c1ccc(C(C)C)nc1,275.3
[CH2]C(=O)Nc1ccc(C(F)(F)F)nc1,[CH2-]C(=O)Nc1ccc(C(F)(F)F)nc1,235.4
CC(=O)[N]c1ccc(C(F)(F)F)nc1,CC(=O)[N-]c1ccc(C(F)(F)F)nc1,325.3
[CH2]C(=O)Nc1ccc(C(N)=O)cn1,[CH2-]C(=O)Nc1ccc(C(N)=O)cn1,223.3
CC(=O)[N]c1ccc(C(N)=O)cn1,CC(=O)[N-]c1ccc(C(N)=O)cn1,304.7
CC(=O)Nc1ccc(C([NH])=O)cn1,CC(=O)Nc1ccc(C([NH-])=O)cn1,314.2
[CH2]C(=O)Nc1ccc(C2CC2)cn1,[CH2-]C(=O)Nc1ccc(C2CC2)cn1,191.6
CC(=O)[N]c1ccc(C2CC2)cn1,CC(=O)[N-]c1ccc(C2CC2)cn1,270.1
[CH2]C(=O)Nc1ccc(C=O)nc1,[CH2-]C(=O)Nc1ccc(C=O)nc1,230.3
CC(=O)[N]c1ccc(C=O)nc1,CC(=O)[N-]c1ccc(C=O)nc1,323.4
[CH2]C(=O)Nc1ccc(CN)cn1,[CH2-]C(=O)Nc1ccc(CN)cn1,201.3
CC(=O)[N]c1ccc(CN)cn1,CC(=O)[N-]c1ccc(CN)cn1,282.8
CC(=O)Nc1ccc(C[NH])cn1,CC(=O)Nc1ccc(C[NH-])cn1,116.0
[CH2]C(=O)Nc1ccc(CN)nc1,[CH2-]C(=O)Nc1ccc(CN)nc1,210.0
CC(=O)[N]c1ccc(CN)nc1,CC(=O)[N-]c1ccc(CN)nc1,285.5
CC(=O)Nc1ccc(C[NH])nc1,CC(=O)Nc1ccc(C[NH-])nc1,116.2